Vibrations (calculated, gas phase, harmonic)

**C[S@](=O)C[C@@H](O)[C@H](O)C(=O)O, C5H10O5S**

Harmonic vibrations (cm^-1): 42, 50, 85, 98, 171, 196, 218, 277, 292, 332, 347, 381, 408, 445, 501, 522, 585, 649, 674, 692, 730, 736, 748, 866, 918, 952, 954, 1027, 1050, 1063, 1134, 1143, 1198, 1221, 1245, 1274, 1310, 1341, 1360, 1388, 1398, 1438, 1443, 1454, 1467, 1475, 1834, 3007, 3046, 3050, 3068, 3136, 3157, 3163, 3604, 3657, 3743
Zero-point energy: 102.6 kcal/mol
Entropy at 298.15 K (vibrations below 60 cm^-1 counted as 60): 452.5 J/(mol K)
Rotational constants (GHz): 1.628, 0.591, 0.484

**C[S@](=O)C[C@@H](O)[C@@H](O)C(=O)O, C5H10O5S**

Harmonic vibrations (cm^-1): 47, 62, 95, 111, 160, 200, 239, 280, 312, 330, 341, 376, 407, 442, 505, 523, 565, 646, 690, 704, 729, 753, 800, 863, 918, 951, 954, 1032, 1058, 1085, 1119, 1161, 1196, 1236, 1267, 1284, 1310, 1341, 1369, 1387, 1426, 1442, 1455, 1462, 1476, 1496, 1824, 2998, 3028, 3052, 3068, 3136, 3158, 3164, 3501, 3561, 3692
Zero-point energy: 102.6 kcal/mol
Entropy at 298.15 K (vibrations below 60 cm^-1 counted as 60): 449.5 J/(mol K)
Rotational constants (GHz): 1.919, 0.520, 0.457

**C[S@](=O)C[C@H](O)[C@H](O)C(F)F, C5H10F2O3S**

Harmonic vibrations (cm^-1): 52, 76, 83, 142, 158, 193, 211, 227, 280, 296, 334, 380, 381, 431, 487, 498, 541, 590, 644, 711, 796, 805, 842, 907, 962, 981, 1034, 1056, 1090, 1095, 1124, 1156, 1162, 1209, 1262, 1284, 1304, 1338, 1348, 1397, 1409, 1434, 1443, 1457, 1458, 1474, 1487, 3045, 3048, 3070, 3084, 3112, 3116, 3154, 3162, 3539, 3739
Zero-point energy: 101.6 kcal/mol
Entropy at 298.15 K (vibrations below 60 cm^-1 counted as 60): 452.0 J/(mol K)
Rotational constants (GHz): 1.358, 0.650, 0.597

**C[S@](=O)C[C@H](O)[C@@H](O)C(F)F, C5H10F2O3S**

Harmonic vibrations (cm^-1): 41, 58, 83, 139, 162, 176, 211, 229, 246, 292, 321, 372, 380, 428, 445, 498, 590, 647, 705, 724, 771, 792, 840, 907, 960, 978, 1010, 1027, 1058, 1102, 1120, 1132, 1184, 1211, 1267, 1285, 1300, 1338, 1354, 1382, 1395, 1415, 1432, 1450, 1457, 1475, 1494, 3038, 3047, 3050, 3054, 3110, 3119, 3153, 3162, 3554, 3740
Zero-point energy: 101.4 kcal/mol
Entropy at 298.15 K (vibrations below 60 cm^-1 counted as 60): 455.9 J/(mol K)
Rotational constants (GHz): 1.992, 0.511, 0.502

**C[S@](=O)C[C@@H](O)[C@@H](O)C(F)F, C5H10F2O3S**

Harmonic vibrations (cm^-1): 41, 57, 85, 106, 133, 198, 233, 244, 267, 287, 297, 334, 344, 407, 441, 503, 538, 592, 657, 686, 721, 797, 863, 909, 946, 953, 1023, 1064, 1069, 1095, 1122, 1144, 1194, 1204, 1225, 1268, 1327, 1342, 1349, 1385, 1395, 1414, 1431, 1444, 1456, 1476, 1500, 3018, 3038, 3052, 3065, 3131, 3152, 3157, 3164, 3646, 3830
Zero-point energy: 101.2 kcal/mol
Entropy at 298.15 K (vibrations below 60 cm^-1 counted as 60): 461.2 J/(mol K)
Rotational constants (GHz): 1.995, 0.467, 0.444

**C[S@](=O)C[C@H](O)[C@H](O)CC(=O)O, C6H12O5S**

Harmonic vibrations (cm^-1): 41, 48, 60, 81, 113, 129, 189, 211, 219, 261, 305, 347, 355, 387, 408, 487, 508, 528, 564, 576, 630, 654, 687, 709, 747, 875, 895, 904, 952, 956, 1013, 1057, 1075, 1082, 1120, 1157, 1179, 1188, 1213, 1247, 1266, 1299, 1336, 1342, 1382, 1394, 1410, 1432, 1441, 1455, 1457, 1474, 1507, 1792, 2977, 3012, 3044, 3047, 3058, 3126, 3129, 3151, 3161, 3647, 3764, 3770
Zero-point energy: 120.1 kcal/mol
Entropy at 298.15 K (vibrations below 60 cm^-1 counted as 60): 487.1 J/(mol K)
Rotational constants (GHz): 2.327, 0.318, 0.291